Computed electron affinities of radicals (isolated molecules, 298.15 K, machine-learned potential, ±2 kJ/mol)

{"radical": "O=C1OC(CO)C[C]1Cl", "anion": "O=C1OC(CO)C[C-]1Cl", "electron_affinity_kj_per_mol": 205.9}
{"radical": "[O]CCN=CC=CC(F)F", "anion": "[O-]CCN=CC=CC(F)F", "electron_affinity_kj_per_mol": 229.3}
{"radical": "O=C([CH]c1ccco1)c1ccc(C(F)(F)F)cc1", "anion": "O=C([CH-]c1ccco1)c1ccc(C(F)(F)F)cc1", "electron_affinity_kj_per_mol": 230.4}
{"radical": "[CH2]C(=O)Nc1cccc(C=O)c1[N+](=O)[O-]", "anion": "[CH2-]C(=O)Nc1cccc(C=O)c1[N+](=O)[O-]", "electron_affinity_kj_per_mol": 251.9}
{"radical": "[O]CC1CC(Cl)C(=O)O1", "anion": "O=C1OC(C[O-])CC1Cl", "electron_affinity_kj_per_mol": 275.0}
{"radical": "FC(F)(F)C1OC1[S]", "anion": "FC(F)(F)C1OC1[S-]", "electron_affinity_kj_per_mol": 283.4}
{"radical": "CC(=O)[N]c1cccc(C=O)c1[N+](=O)[O-]", "anion": "CC(=O)[N-]c1cccc(C=O)c1[N+](=O)[O-]", "electron_affinity_kj_per_mol": 341.7}